Computed tautomeric equilibria (gas phase, 298.15 K, ±0.02 eV)

| tautomer A | tautomer B | ΔH (A to B) (eV) | ΔG (A to B) (eV) |
| --- | --- | --- | --- |
| C=C(O)N(C)C[Si](C)(C)C | CC(=O)N(C)C[Si](C)(C)C | -1.086 | -1.118 |
| C#CC=C(O)N(C)CBr | C#CCC(=O)N(C)CBr | -0.536 | -0.572 |
| OC=CCCc1ccncc1 | O=CCCCc1ccncc1 | -0.350 | -0.357 |